Geometry and vibrations (computed, isolated molecules, Å, at the energy minimum)

O=CCOC(=O)OCS, C4H6O4S

15
C4H6O4S
O -1.102 0.461 -0.671
H -0.816 2.041 1.314
O -0.110 3.706 0.415
O 0.915 0.060 0.254
S 1.493 -3.064 -0.498
H -0.384 -3.322 0.898
H 2.289 -1.997 -0.377
H 0.276 1.820 -1.440
C -0.179 -0.307 -0.090
H 0.689 -2.034 1.513
C -0.666 1.802 -0.897
H -1.447 2.261 -1.497
C -0.512 2.573 0.396
C 0.232 -2.471 0.632
O -0.679 -1.530 0.049

Harmonic vibrations (cm^-1): 36, 60, 91, 112, 158, 241, 300, 334, 354, 384, 463, 634, 679, 729, 764, 807, 815, 944, 1002, 1062, 1082, 1109, 1161, 1293, 1305, 1311, 1358, 1393, 1418, 1465, 1476, 1792, 1797, 2715, 2950, 3090, 3112, 3155, 3186
Zero-point energy: 2.860 eV
Entropy at 298.15 K (vibrations below 60 cm^-1 counted as 60): 413.4 J/(mol K)
Rotational constants (GHz): 4.174, 0.583, 0.558

O=CCOC(=O)OC[N+](=O)[O-], C4H5NO6

16
C4H5NO6
C 1.806 1.052 2.086
O 2.110 1.737 1.147
H 1.883 -1.055 2.415
H 1.947 1.392 3.126
O 1.083 -0.720 0.598
H -1.137 1.064 -1.858
O -3.034 -0.443 -2.672
H 0.251 -0.359 2.467
H -0.580 -0.055 -3.157
O -2.126 -1.658 -1.112
N -2.117 -0.771 -1.939
O 0.174 -0.451 -1.338
C 0.101 -0.096 -0.039
O -0.713 0.642 0.435
C -0.859 0.048 -2.116
C 1.213 -0.330 1.955

Harmonic vibrations (cm^-1): 40, 49, 69, 88, 128, 156, 271, 282, 340, 369, 405, 572, 586, 674, 717, 754, 784, 811, 878, 919, 946, 1105, 1117, 1120, 1221, 1295, 1312, 1321, 1387, 1399, 1406, 1419, 1465, 1480, 1643, 1800, 1837, 2950, 3069, 3128, 3131, 3211
Zero-point energy: 2.954 eV
Entropy at 298.15 K (vibrations below 60 cm^-1 counted as 60): 431.7 J/(mol K)
Rotational constants (GHz): 3.269, 0.558, 0.534

O=CCOC(=O)OC[SiH3], C4H8O4Si

17
C4H8O4Si
O 0.333 0.669 -0.473
H 0.945 -2.032 2.118
H -0.991 0.030 -1.939
Si 0.158 2.102 -2.744
C 0.456 -1.122 2.469
H 0.700 -0.294 -2.277
H -0.154 1.871 -4.167
C 0.014 0.445 -1.862
H -0.797 3.064 -2.169
C 0.282 -0.424 0.282
H 0.944 -0.787 3.383
O 0.030 -1.538 -0.088
H 1.532 2.617 -2.611
O -1.918 -0.852 2.272
H -1.138 -2.246 3.501
O 0.594 -0.070 1.536
C -0.991 -1.432 2.769

Harmonic vibrations (cm^-1): 31, 68, 96, 118, 119, 159, 182, 254, 294, 347, 460, 516, 629, 668, 737, 780, 801, 817, 869, 878, 939, 959, 963, 980, 1051, 1113, 1190, 1253, 1291, 1305, 1351, 1400, 1410, 1463, 1486, 1799, 1816, 2260, 2272, 2278, 2937, 3053, 3063, 3105, 3122
Zero-point energy: 3.266 eV
Entropy at 298.15 K (vibrations below 60 cm^-1 counted as 60): 429.6 J/(mol K)
Rotational constants (GHz): 3.718, 0.578, 0.568

CC(C)(C)COC=O, C6H12O2

20
C6H12O2
C 0.753 1.529 -0.220
H -0.769 0.054 -1.974
C -0.326 0.500 0.102
H -0.424 1.030 2.209
H 1.314 1.242 -1.108
H 0.997 -0.773 1.255
O 1.627 -3.156 0.385
C -1.092 0.930 1.352
O 1.044 -1.292 -0.743
H -1.569 1.896 1.183
H -2.070 -0.366 -0.855
H -0.448 -1.593 0.653
C 1.652 -2.470 -0.599
H 1.455 1.631 0.609
C -1.292 0.367 -1.072
H -1.870 0.210 1.606
H -1.776 1.324 -1.271
C 0.308 -0.845 0.412
H 2.185 -2.723 -1.521
H 0.301 2.504 -0.402

Harmonic vibrations (cm^-1): 44, 108, 156, 215, 249, 266, 267, 316, 334, 354, 409, 411, 498, 736, 822, 939, 951, 956, 958, 966, 990, 1045, 1064, 1084, 1226, 1242, 1261, 1312, 1327, 1399, 1404, 1404, 1407, 1436, 1487, 1493, 1496, 1502, 1514, 1518, 1530, 1784, 3028, 3030, 3034, 3051, 3074, 3101, 3102, 3105, 3108, 3111, 3121, 3124
Zero-point energy: 4.765 eV
Entropy at 298.15 K (vibrations below 60 cm^-1 counted as 60): 393.4 J/(mol K)
Rotational constants (GHz): 3.827, 1.131, 1.085

CC(C)COC=O, C5H10O2

17
C5H10O2
O 2.468 1.359 -1.880
H -1.580 -0.069 -0.453
C -1.176 0.648 1.526
O 0.744 -0.067 -1.593
H -0.155 -2.108 -0.312
C -0.448 -1.564 0.583
H -2.048 0.182 1.982
H 1.954 -0.126 -3.169
C 0.429 0.592 -0.350
H 1.301 0.544 0.303
H -1.421 1.687 1.309
H 0.218 1.641 -0.557
C 1.794 0.435 -2.244
H -1.317 -2.058 1.016
H 0.369 -1.628 1.305
H -0.370 0.638 2.262
C -0.761 -0.107 0.270

Harmonic vibrations (cm^-1): 48, 110, 156, 219, 251, 269, 341, 359, 428, 451, 772, 869, 919, 935, 960, 991, 1004, 1046, 1168, 1196, 1214, 1230, 1286, 1336, 1380, 1403, 1409, 1418, 1430, 1495, 1499, 1512, 1514, 1522, 1785, 3032, 3032, 3039, 3052, 3074, 3102, 3104, 3111, 3120, 3130
Zero-point energy: 4.012 eV
Entropy at 298.15 K (vibrations below 60 cm^-1 counted as 60): 371.1 J/(mol K)
Rotational constants (GHz): 5.905, 1.362, 1.191